Distorted molecules: computed positions (Å) and forces (eV/Å, ±0.009); atoms in the order of the SMILES, hydrogens last

NC(=O)/C=C/C=C/C=C/Cl:

Energy above the relaxed shape: 9.888 eV

atom x y z Fx Fy Fz
N1 -3.798 -1.292 -0.973 -15.544 -2.096 -7.310
C2 -2.980 -1.417 -0.143 13.817 1.394 5.042
O3 -2.571 -2.220 0.667 -2.485 -1.389 1.607
C4 -1.878 -0.459 -0.592 5.534 1.924 -0.515
C5 -0.644 -0.508 0.066 -3.272 -1.074 1.505
C6 0.559 0.226 -0.025 -28.022 4.770 -17.852
C7 1.537 0.162 0.406 31.188 1.998 13.230
C8 2.884 1.282 0.148 -4.654 0.510 -1.541
C9 3.895 1.308 0.991 1.218 5.594 -7.463
Cl10 5.392 2.273 0.696 -1.559 -0.747 0.600
H11 -4.722 -1.865 -0.743 2.211 1.354 -1.285
H12 -3.885 -0.633 -1.749 0.508 -0.317 1.096
H13 -1.746 0.101 -1.638 -1.098 -0.937 2.221
H14 -0.576 -1.122 0.981 -0.647 -0.167 -0.494
H15 0.281 1.158 -1.172 1.112 -2.079 2.823
H16 1.887 -0.284 1.313 -0.280 -1.226 0.254
H17 2.517 2.135 -0.555 1.291 -1.857 0.742
H18 3.838 0.738 1.710 0.680 -5.653 7.338

COC(=O)COC(=O)/C=C\N(C)C:

Energy above the relaxed shape: 1.734 eV

atom x y z Fx Fy Fz
C1 -4.172 -0.800 1.509 -2.609 5.798 -8.567
O2 -3.509 -1.398 0.320 -1.107 0.718 1.975
C3 -2.219 -1.377 0.472 4.763 -1.637 0.994
O4 -1.493 -0.991 1.411 -2.796 -0.127 -1.751
C5 -1.547 -2.204 -0.664 -0.494 4.479 -2.298
O6 -0.135 -2.139 -0.650 -0.746 0.026 0.821
C7 0.394 -0.859 -0.802 -0.524 -2.904 -1.299
O8 -0.279 0.035 -1.200 -1.292 1.822 0.030
C9 1.797 -0.958 -0.792 2.954 0.661 0.319
C10 2.610 0.165 -0.702 -0.209 -0.409 0.874
N11 2.309 1.432 -0.243 2.288 -1.979 -1.573
C12 1.116 1.745 0.440 1.037 1.019 1.632
C13 3.317 2.451 -0.490 -1.598 -0.144 -1.118
H14 -3.990 -1.233 2.327 1.635 -3.533 6.170
H15 -5.252 -0.761 1.201 1.030 -0.537 0.617
H16 -3.876 0.301 1.465 -0.121 -1.561 0.654
H17 -1.956 -1.655 -1.650 0.838 -1.496 1.837
H18 -1.858 -3.193 -0.635 -0.395 -1.741 0.069
H19 2.300 -1.949 -0.952 -0.784 1.247 0.309
H20 3.693 0.001 -0.834 -0.659 0.231 -0.222
H21 1.354 2.533 1.203 -0.337 -0.596 -0.650
H22 0.398 2.066 -0.239 -1.595 0.747 -0.886
H23 0.758 0.871 0.937 -0.311 -0.530 0.457
H24 2.984 3.196 -1.228 0.142 -0.371 -0.083
H25 3.461 2.968 0.387 0.382 1.323 2.163
H26 4.256 2.034 -0.762 0.508 -0.505 -0.475